Calculated enthalpies of homolysis (isolated molecules, 298.15 K, from a machine-learned potential, ±0.6 kcal/mol)

CN(C)C(NC(=O)c1ccccc1)C(N)=O

| bond | radicals formed | enthalpy of homolysis (kcal/mol) |
| --- | --- | --- |
| C-N | methyl radical, [CH3] + C[N]C(NC(=O)c1ccccc1)C(N)=O | 80.4 |
| C-N | C[N]C + NC(=O)[CH]NC(=O)c1ccccc1 | 69.0 |
| C-N | CN(C)[CH]C(N)=O + [NH]C(=O)c1ccccc1 | 88.4 |
| C-N | CN(C)C([NH])C(N)=O + O=[C]c1ccccc1 | 97.7 |
| C-C | CN(C)C(N[C]=O)C(N)=O + phenyl radical, [c]1ccccc1 | 102.0 |
| C-C | CN(C)[CH]NC(=O)c1ccccc1 + N[C]=O | 83.9 |
| C-N | CN(C)C([C]=O)NC(=O)c1ccccc1 + amino radical, [NH2] | 105.1 |
| C-H | [CH2]N(C)C(NC(=O)c1ccccc1)C(N)=O + hydrogen atom, [H] | 94.9 |
| C-H | CN(C)[C](NC(=O)c1ccccc1)C(N)=O + hydrogen atom, [H] | 86.7 |
| N-H | CN(C)C([N]C(=O)c1ccccc1)C(N)=O + hydrogen atom, [H] | 108.3 |
| C-H | CN(C)C(NC(=O)c1[c]cccc1)C(N)=O + hydrogen atom, [H] | 111.4 |
| C-H | CN(C)C(NC(=O)c1c[c]ccc1)C(N)=O + hydrogen atom, [H] | 112.8 |
| C-H | CN(C)C(NC(=O)c1cc[c]cc1)C(N)=O + hydrogen atom, [H] | 112.8 |
| N-H | CN(C)C(NC(=O)c1ccccc1)C([NH])=O + hydrogen atom, [H] | 115.6 |

CCc1cccc(C(=O)OCS)c1

| bond | radicals formed | enthalpy of homolysis (kcal/mol) |
| --- | --- | --- |
| C-C | methyl radical, [CH3] + [CH2]c1cccc(C(=O)OCS)c1 | 78.0 |
| C-C | ethyl radical, [CH2]C + O=C(OCS)c1c[c]ccc1 | 102.8 |
| C-C | CCc1c[c]ccc1 + O=[C]OCS | 108.6 |
| C-O | CCc1cccc([C]=O)c1 + [O]CS | 99.7 |
| C-O | CCc1cccc(C([O])=O)c1 + [CH2]S | 83.0 |
| C-S | [CH2]OC(=O)c1cccc(CC)c1 + sulfanyl radical, [SH] | 74.3 |
| C-H | [CH2]Cc1cccc(C(=O)OCS)c1 + hydrogen atom, [H] | 101.8 |
| C-H | C[CH]c1cccc(C(=O)OCS)c1 + hydrogen atom, [H] | 87.7 |
| C-H | CCc1[c]ccc(C(=O)OCS)c1 + hydrogen atom, [H] | 112.7 |
| C-H | CCc1c[c]cc(C(=O)OCS)c1 + hydrogen atom, [H] | 112.9 |
| C-H | CCc1cc[c]c(C(=O)OCS)c1 + hydrogen atom, [H] | 114.0 |
| C-H | CCc1cccc(C(=O)O[CH]S)c1 + hydrogen atom, [H] | 96.6 |
| S-H | CCc1cccc(C(=O)OC[S])c1 + hydrogen atom, [H] | 87.9 |
| C-H | CCc1[c]c(C(=O)OCS)ccc1 + hydrogen atom, [H] | 113.6 |

C#CCNS(=O)(=O)CO

| bond | radicals formed | enthalpy of homolysis (kcal/mol) |
| --- | --- | --- |
| C-C | [C]#C + [CH2]NS(=O)(=O)CO | 116.8 |
| C-N | C#C[CH2] + [NH]S(=O)(=O)CO | 75.8 |
| N-S | C#CC[NH] + O=[S](=O)CO | 73.3 |
| C-S | C#CCN[S](=O)=O + [CH2]O | 70.0 |
| C-O | C#CCNS([CH2])(=O)=O + hydroxyl radical, [OH] | 94.8 |
| C-H | [C]#CCNS(=O)(=O)CO + hydrogen atom, [H] | 134.0 |
| C-H | C#C[CH]NS(=O)(=O)CO + hydrogen atom, [H] | 83.1 |
| N-H | C#CC[N]S(=O)(=O)CO + hydrogen atom, [H] | 102.3 |
| C-H | C#CCNS(=O)(=O)[CH]O + hydrogen atom, [H] | 93.7 |
| O-H | C#CCNS(=O)(=O)C[O] + hydrogen atom, [H] | 107.2 |

N#CC1NCCCC1C#CC(=O)O

| bond | radicals formed | enthalpy of homolysis (kcal/mol) |
| --- | --- | --- |
| C-C | [C]#N + O=C(O)C#CC1[CH]NCCC1 | 110.5 |
| C-C | N#CC1[CH]CCCN1 + [C]#CC(=O)O | 126.1 |
| C-C | [C]#CC1CCCNC1C#N + O=[C]O | 120.8 |
| C-O | N#CC1NCCCC1C#C[C]=O + hydroxyl radical, [OH] | 104.7 |
| C-H | N#C[C]1NCCCC1C#CC(=O)O + hydrogen atom, [H] | 83.6 |
| N-H | N#CC1[N]CCCC1C#CC(=O)O + hydrogen atom, [H] | 97.6 |
| C-H | N#CC1N[CH]CCC1C#CC(=O)O + hydrogen atom, [H] | 93.2 |
| C-H | N#CC1NC[CH]CC1C#CC(=O)O + hydrogen atom, [H] | 100.1 |
| C-H | N#CC1NCC[CH]C1C#CC(=O)O + hydrogen atom, [H] | 100.4 |
| C-H | N#CC1NCCC[C]1C#CC(=O)O + hydrogen atom, [H] | 87.7 |
| O-H | N#CC1NCCCC1C#CC([O])=O + hydrogen atom, [H] | 108.3 |

CS(=O)(=O)c1cnc(C=O)cn1

| bond | radicals formed | enthalpy of homolysis (kcal/mol) |
| --- | --- | --- |
| C-S | methyl radical, [CH3] + O=Cc1cnc([S](=O)=O)cn1 | 73.6 |
| C-S | C[S](=O)=O + O=Cc1cn[c]cn1 | 74.2 |
| C-C | CS(=O)(=O)c1cn[c]cn1 + formyl radical, [CH]=O | 92.4 |
| C-H | [CH2]S(=O)(=O)c1cnc(C=O)cn1 + hydrogen atom, [H] | 104.8 |
| C-H | CS(=O)(=O)c1[c]nc(C=O)cn1 + hydrogen atom, [H] | 110.7 |
| C-H | CS(=O)(=O)c1cnc([C]=O)cn1 + hydrogen atom, [H] | 93.7 |
| C-H | CS(=O)(=O)c1cnc(C=O)[c]n1 + hydrogen atom, [H] | 110.4 |

CC(=O)NNC(=O)NOC(F)(F)F

| bond | radicals formed | enthalpy of homolysis (kcal/mol) |
| --- | --- | --- |
| C-C | methyl radical, [CH3] + O=[C]NNC(=O)NOC(F)(F)F | 90.1 |
| C-N | acetyl radical, C[C]=O + [NH]NC(=O)NOC(F)(F)F | 76.6 |
| N-N | CC([NH])=O + [NH]C(=O)NOC(F)(F)F | 81.6 |
| C-N | CC(=O)N[NH] + O=[C]NOC(F)(F)F | 76.2 |
| C-N | CC(=O)NN[C]=O + [NH]OC(F)(F)F | 80.3 |
| N-O | CC(=O)NNC([NH])=O + [O]C(F)(F)F | 63.9 |
| C-O | CC(=O)NNC(=O)N[O] + F[C](F)F | 71.7 |
| C-F | CC(=O)NNC(=O)NO[C](F)F + fluorine atom, [F] | 128.7 |
| C-H | [CH2]C(=O)NNC(=O)NOC(F)(F)F + hydrogen atom, [H] | 98.7 |
| N-H | CC(=O)[N]NC(=O)NOC(F)(F)F + hydrogen atom, [H] | 84.0 |
| N-H | CC(=O)N[N]C(=O)NOC(F)(F)F + hydrogen atom, [H] | 82.6 |
| N-H | CC(=O)NNC(=O)[N]OC(F)(F)F + hydrogen atom, [H] | 92.5 |